**Conformers of CCCc1cccc([N+](=O)[O-])c1, calculated (isolated molecules, atoms numbered as in the SMILES, hydrogens last, ±0.004 eV)**

conformer: shape | relative energy (eV)
- 1: C1-C2-C3-C4 -180°; C2-C3-C4-C5 -90°; C7-C8-N9-O10 -1° | 0.000
- 2: C1-C2-C3-C4 64°; C2-C3-C4-C5 -104°; C7-C8-N9-O10 -1° | 0.002
- 3: C1-C2-C3-C4 -64°; C2-C3-C4-C5 -75°; C7-C8-N9-O10 -2° | 0.003
- 4: C1-C2-C3-C4 -175°; C2-C3-C4-C5 -22°; C7-C8-N9-O10 -179° | 0.048